## Acidities of CNCCc1ccccc1, calculated (isolated molecules, 298.15 K, machine-learned potential, ±2 kJ/mol)

ion formed: atom; deprotonation enthalpy (kJ/mol)
C[N-]CCc1ccccc1: N; 1618.7